Bond dissociation enthalpies (calculated, isolated molecules, 298.15 K, from a machine-learned potential, ±0.02 eV):

**[N-]=[N+]=CC(=O)C[N+](=O)[O-]**

bond: radicals formed | bond dissociation enthalpy (eV)
C-H: [N-]=[N+]=[C]C(=O)C[N+](=O)[O-] + hydrogen atom, [H] | 4.643
C-H: [N-]=[N+]=CC(=O)[CH][N+](=O)[O-] + hydrogen atom, [H] | 4.162
C-C: [CH]=[N+]=[N-] + O=[C]C[N+](=O)[O-] | 3.950
C-C: [N-]=[N+]=C[C]=O + [CH2][N+](=O)[O-] | 3.474
C-N: [CH2]C(=O)C=[N+]=[N-] + O=[N+][O-] | 2.267

**[N-]=[N+]=CC(=O)C[SiH3]**

C-H: [N-]=[N+]=[C]C(=O)C[SiH3] + hydrogen atom, [H] | 4.525
C-H: [N-]=[N+]=CC(=O)[CH][SiH3] + hydrogen atom, [H] | 4.120
Si-H: [N-]=[N+]=CC(=O)C[SiH2] + hydrogen atom, [H] | 3.998
C-C: [CH]=[N+]=[N-] + O=[C]C[SiH3] | 3.805
C-Si: [CH2]C(=O)C=[N+]=[N-] + [SiH3] | 3.543
C-C: [N-]=[N+]=C[C]=O + [CH2][SiH3] | 3.543

**[N-]=[N+]=CC(=O)Cc1ccc(C(F)(F)F)cc1**

C-F: [N-]=[N+]=CC(=O)Cc1ccc([C](F)F)cc1 + fluorine atom, [F] | 5.168
C-H: [N-]=[N+]=CC(=O)Cc1c[c]c(C(F)(F)F)cc1 + hydrogen atom, [H] | 4.954
C-H: [N-]=[N+]=CC(=O)Cc1[c]cc(C(F)(F)F)cc1 + hydrogen atom, [H] | 4.907
C-C: [N-]=[N+]=CC(=O)Cc1cc[c]cc1 + F[C](F)F | 4.784
C-H: [N-]=[N+]=[C]C(=O)Cc1ccc(C(F)(F)F)cc1 + hydrogen atom, [H] | 4.556
C-C: [CH2]C(=O)C=[N+]=[N-] + FC(F)(F)c1cc[c]cc1 | 4.240
C-C: [CH]=[N+]=[N-] + O=[C]Cc1ccc(C(F)(F)F)cc1 | 3.883
C-H: [N-]=[N+]=CC(=O)[CH]c1ccc(C(F)(F)F)cc1 + hydrogen atom, [H] | 3.644
C-C: [N-]=[N+]=C[C]=O + [CH2]c1ccc(C(F)(F)F)cc1 | 3.078

**CC(=O)OCC(=O)Cl**

C-O: acetyl radical, C[C]=O + [O]CC(=O)Cl | 4.400
C-H: [CH2]C(=O)OCC(=O)Cl + hydrogen atom, [H] | 4.282
C-C: methyl radical, [CH3] + O=[C]OCC(=O)Cl | 4.207
C-H: CC(=O)O[CH]C(=O)Cl + hydrogen atom, [H] | 3.958
C-Cl: CC(=O)OC[C]=O + chlorine atom, [Cl] | 3.651
C-C: [CH2]OC(C)=O + O=[C]Cl | 3.637
C-O: CC([O])=O + [CH2]C(=O)Cl | 3.553

**CC(C)CC(=O)Cl**

C-H: [CH2]C(C)CC(=O)Cl + hydrogen atom, [H] | 4.424
C-H: C[C](C)CC(=O)Cl + hydrogen atom, [H] | 4.189
C-H: CC(C)[CH]C(=O)Cl + hydrogen atom, [H] | 4.047
C-C: methyl radical, [CH3] + C[CH]CC(=O)Cl | 3.868
C-C: [CH2]C(C)C + O=[C]Cl | 3.807
C-Cl: CC(C)C[C]=O + chlorine atom, [Cl] | 3.673
C-C: isopropyl radical, C[CH]C + [CH2]C(=O)Cl | 3.665

**COCC(=O)Cl**

C-H: [CH2]OCC(=O)Cl + hydrogen atom, [H] | 4.240
C-O: methyl radical, [CH3] + [O]CC(=O)Cl | 3.726
C-H: CO[CH]C(=O)Cl + hydrogen atom, [H] | 3.695
C-Cl: COC[C]=O + chlorine atom, [Cl] | 3.642
C-C: [CH2]OC + O=[C]Cl | 3.541
C-O: methoxy radical, C[O] + [CH2]C(=O)Cl | 3.440

**C[Si](C)(C)CC(=O)Cl**

C-H: [CH2][Si](C)(C)CC(=O)Cl + hydrogen atom, [H] | 4.399
C-H: C[Si](C)(C)[CH]C(=O)Cl + hydrogen atom, [H] | 4.178
C-Si: methyl radical, [CH3] + C[Si](C)CC(=O)Cl | 4.030
C-Si: C[Si](C)C + [CH2]C(=O)Cl | 3.923
C-C: [CH2][Si](C)(C)C + O=[C]Cl | 3.842
C-Cl: C[Si](C)(C)C[C]=O + chlorine atom, [Cl] | 3.668

**N#CCC(=O)Cl**

C-C: [C]#N + [CH2]C(=O)Cl | 4.779
C-H: N#C[CH]C(=O)Cl + hydrogen atom, [H] | 3.928
C-Cl: N#CC[C]=O + chlorine atom, [Cl] | 3.604
C-C: [CH2]C#N + O=[C]Cl | 3.209